Bond dissociation enthalpies (computed, isolated molecules, 298.15 K, some bonds left out, machine-learned potential, ±3 kJ/mol)

C=Cc1cccc(C(=O)NCOC(C)=O)c1

bond: radicals formed | bond dissociation enthalpy (kJ/mol)
C-C: vinyl radical, [CH]=C + CC(=O)OCNC(=O)c1c[c]ccc1 | 485.7
C-C: C=Cc1c[c]ccc1 + CC(=O)OCN[C]=O | 426.6
C-N: C=Cc1cccc([C]=O)c1 + CC(=O)OC[NH] | 412.3
C-N: C=Cc1cccc(C([NH])=O)c1 + [CH2]OC(C)=O | 409.7
C-O: [CH2]NC(=O)c1cccc(C=C)c1 + CC([O])=O | 359.1
C-O: C=Cc1cccc(C(=O)NC[O])c1 + acetyl radical, C[C]=O | 423.0
C-C: C=Cc1cccc(C(=O)NCO[C]=O)c1 + methyl radical, [CH3] | 397.6
C-H: [CH]=Cc1cccc(C(=O)NCOC(C)=O)c1 + hydrogen atom, [H] | 464.7
C-H: C=[C]c1cccc(C(=O)NCOC(C)=O)c1 + hydrogen atom, [H] | 433.0
C-H: C=Cc1[c]ccc(C(=O)NCOC(C)=O)c1 + hydrogen atom, [H] | 470.4
C-H: C=Cc1c[c]cc(C(=O)NCOC(C)=O)c1 + hydrogen atom, [H] | 472.4
C-H: C=Cc1cc[c]c(C(=O)NCOC(C)=O)c1 + hydrogen atom, [H] | 466.0
N-H: C=Cc1cccc(C(=O)[N]COC(C)=O)c1 + hydrogen atom, [H] | 456.1
C-H: C=Cc1cccc(C(=O)N[CH]OC(C)=O)c1 + hydrogen atom, [H] | 408.5
C-H: [CH2]C(=O)OCNC(=O)c1cccc(C=C)c1 + hydrogen atom, [H] | 412.1
C-H: C=Cc1[c]c(C(=O)NCOC(C)=O)ccc1 + hydrogen atom, [H] | 462.2

C=Cc1cccc(C(=O)NCOC)c1

C-C: vinyl radical, [CH]=C + COCNC(=O)c1c[c]ccc1 | 485.6
C-C: C=Cc1c[c]ccc1 + COCN[C]=O | 422.1
C-N: C=Cc1cccc([C]=O)c1 + COC[NH] | 404.6
C-N: C=Cc1cccc(C([NH])=O)c1 + [CH2]OC | 395.8
C-O: [CH2]NC(=O)c1cccc(C=C)c1 + methoxy radical, C[O] | 343.7
C-O: C=Cc1cccc(C(=O)NC[O])c1 + methyl radical, [CH3] | 353.4
C-H: [CH]=Cc1cccc(C(=O)NCOC)c1 + hydrogen atom, [H] | 463.8
C-H: C=[C]c1cccc(C(=O)NCOC)c1 + hydrogen atom, [H] | 433.3
C-H: C=Cc1[c]ccc(C(=O)NCOC)c1 + hydrogen atom, [H] | 470.2
C-H: C=Cc1c[c]cc(C(=O)NCOC)c1 + hydrogen atom, [H] | 472.2
C-H: C=Cc1cc[c]c(C(=O)NCOC)c1 + hydrogen atom, [H] | 464.1
N-H: C=Cc1cccc(C(=O)[N]COC)c1 + hydrogen atom, [H] | 448.7
C-H: C=Cc1cccc(C(=O)N[CH]OC)c1 + hydrogen atom, [H] | 394.0
C-H: [CH2]OCNC(=O)c1cccc(C=C)c1 + hydrogen atom, [H] | 405.2
C-H: C=Cc1[c]c(C(=O)NCOC)ccc1 + hydrogen atom, [H] | 461.1

C=Cc1cccc(C(=O)NCS(C)(=O)=O)c1

C-C: vinyl radical, [CH]=C + CS(=O)(=O)CNC(=O)c1c[c]ccc1 | 486.6
C-C: C=Cc1c[c]ccc1 + CS(=O)(=O)CN[C]=O | 432.6
C-N: C=Cc1cccc([C]=O)c1 + CS(=O)(=O)C[NH] | 410.2
C-N: C=Cc1cccc(C([NH])=O)c1 + [CH2]S(C)(=O)=O | 411.1
C-S: [CH2]NC(=O)c1cccc(C=C)c1 + C[S](=O)=O | 276.1
C-S: C=Cc1cccc(C(=O)NC[S](=O)=O)c1 + methyl radical, [CH3] | 301.8
C-H: [CH]=Cc1cccc(C(=O)NCS(C)(=O)=O)c1 + hydrogen atom, [H] | 464.5
C-H: C=[C]c1cccc(C(=O)NCS(C)(=O)=O)c1 + hydrogen atom, [H] | 433.3
C-H: C=Cc1[c]ccc(C(=O)NCS(C)(=O)=O)c1 + hydrogen atom, [H] | 474.1
C-H: C=Cc1c[c]cc(C(=O)NCS(C)(=O)=O)c1 + hydrogen atom, [H] | 473.6
C-H: C=Cc1cc[c]c(C(=O)NCS(C)(=O)=O)c1 + hydrogen atom, [H] | 466.1
N-H: C=Cc1cccc(C(=O)[N]CS(C)(=O)=O)c1 + hydrogen atom, [H] | 455.6
C-H: C=Cc1cccc(C(=O)N[CH]S(C)(=O)=O)c1 + hydrogen atom, [H] | 388.7
C-H: [CH2]S(=O)(=O)CNC(=O)c1cccc(C=C)c1 + hydrogen atom, [H] | 436.4
C-H: C=Cc1[c]c(C(=O)NCS(C)(=O)=O)ccc1 + hydrogen atom, [H] | 462.8

C=Cc1cccc(C(=O)NCSC)c1

C-C: vinyl radical, [CH]=C + CSCNC(=O)c1c[c]ccc1 | 485.8
C-C: C=Cc1c[c]ccc1 + CSCN[C]=O | 424.4
C-N: C=Cc1cccc([C]=O)c1 + CSC[NH] | 404.4
C-N: C=Cc1cccc(C([NH])=O)c1 + [CH2]SC | 367.8
C-S: [CH2]NC(=O)c1cccc(C=C)c1 + C[S] | 281.5
C-S: C=Cc1cccc(C(=O)NC[S])c1 + methyl radical, [CH3] | 315.4
C-H: [CH]=Cc1cccc(C(=O)NCSC)c1 + hydrogen atom, [H] | 468.7
C-H: C=[C]c1cccc(C(=O)NCSC)c1 + hydrogen atom, [H] | 433.5
C-H: C=Cc1[c]ccc(C(=O)NCSC)c1 + hydrogen atom, [H] | 470.3
C-H: C=Cc1c[c]cc(C(=O)NCSC)c1 + hydrogen atom, [H] | 472.3
C-H: C=Cc1cc[c]c(C(=O)NCSC)c1 + hydrogen atom, [H] | 465.0
N-H: C=Cc1cccc(C(=O)[N]CSC)c1 + hydrogen atom, [H] | 442.1
C-H: C=Cc1cccc(C(=O)N[CH]SC)c1 + hydrogen atom, [H] | 381.9
C-H: [CH2]SCNC(=O)c1cccc(C=C)c1 + hydrogen atom, [H] | 395.7
C-H: C=Cc1[c]c(C(=O)NCSC)ccc1 + hydrogen atom, [H] | 461.9

C=Cc1cccc(C(=O)NC[N+](=O)[O-])c1

C-C: vinyl radical, [CH]=C + O=C(NC[N+](=O)[O-])c1c[c]ccc1 | 486.8
C-C: C=Cc1c[c]ccc1 + O=[C]NC[N+](=O)[O-] | 434.8
C-N: C=Cc1cccc([C]=O)c1 + [NH]C[N+](=O)[O-] | 400.4
C-N: C=Cc1cccc(C([NH])=O)c1 + [CH2][N+](=O)[O-] | 399.5
C-H: [CH]=Cc1cccc(C(=O)NC[N+](=O)[O-])c1 + hydrogen atom, [H] | 469.1
C-H: C=[C]c1cccc(C(=O)NC[N+](=O)[O-])c1 + hydrogen atom, [H] | 433.1
C-H: C=Cc1[c]ccc(C(=O)NC[N+](=O)[O-])c1 + hydrogen atom, [H] | 470.8
C-H: C=Cc1c[c]cc(C(=O)NC[N+](=O)[O-])c1 + hydrogen atom, [H] | 473.2
C-H: C=Cc1cc[c]c(C(=O)NC[N+](=O)[O-])c1 + hydrogen atom, [H] | 466.3
N-H: C=Cc1cccc(C(=O)[N]C[N+](=O)[O-])c1 + hydrogen atom, [H] | 459.1
C-H: C=Cc1cccc(C(=O)N[CH][N+](=O)[O-])c1 + hydrogen atom, [H] | 365.8
C-H: C=Cc1[c]c(C(=O)NC[N+](=O)[O-])ccc1 + hydrogen atom, [H] | 463.4
C-N: [CH2]NC(=O)c1cccc(C=C)c1 + O=[N+][O-] | 230.4

C=Cc1cccc(C(=O)NCc2ccccc2)c1

C-C: vinyl radical, [CH]=C + O=C(NCc1ccccc1)c1c[c]ccc1 | 485.6
C-C: C=Cc1c[c]ccc1 + O=[C]NCc1ccccc1 | 424.4
C-N: C=Cc1cccc([C]=O)c1 + [NH]Cc1ccccc1 | 405.4
C-N: C=Cc1cccc(C([NH])=O)c1 + benzyl radical, [CH2]c1ccccc1 | 344.3
C-C: [CH2]NC(=O)c1cccc(C=C)c1 + phenyl radical, [c]1ccccc1 | 401.1
C-H: [CH]=Cc1cccc(C(=O)NCc2ccccc2)c1 + hydrogen atom, [H] | 464.0
C-H: C=[C]c1cccc(C(=O)NCc2ccccc2)c1 + hydrogen atom, [H] | 433.0
C-H: C=Cc1[c]ccc(C(=O)NCc2ccccc2)c1 + hydrogen atom, [H] | 470.1
C-H: C=Cc1c[c]cc(C(=O)NCc2ccccc2)c1 + hydrogen atom, [H] | 471.8
C-H: C=Cc1cc[c]c(C(=O)NCc2ccccc2)c1 + hydrogen atom, [H] | 464.9
N-H: C=Cc1cccc(C(=O)[N]Cc2ccccc2)c1 + hydrogen atom, [H] | 444.2
C-H: C=Cc1cccc(C(=O)N[CH]c2ccccc2)c1 + hydrogen atom, [H] | 343.3
C-H: C=Cc1cccc(C(=O)NCc2[c]cccc2)c1 + hydrogen atom, [H] | 470.3
C-H: C=Cc1cccc(C(=O)NCc2c[c]ccc2)c1 + hydrogen atom, [H] | 470.8
C-H: C=Cc1cccc(C(=O)NCc2cc[c]cc2)c1 + hydrogen atom, [H] | 471.8
C-H: C=Cc1[c]c(C(=O)NCc2ccccc2)ccc1 + hydrogen atom, [H] | 461.9

CC(=O)CNC(=O)c1cccc(C(=O)O)c1

C-C: methyl radical, [CH3] + O=[C]CNC(=O)c1cccc(C(=O)O)c1 | 366.2
C-C: acetyl radical, C[C]=O + [CH2]NC(=O)c1cccc(C(=O)O)c1 | 326.5
C-N: [CH2]C(C)=O + [NH]C(=O)c1cccc(C(=O)O)c1 | 380.3
C-N: CC(=O)C[NH] + O=[C]c1cccc(C(=O)O)c1 | 411.1
C-C: CC(=O)CN[C]=O + O=C(O)c1c[c]ccc1 | 427.7
C-C: CC(=O)CNC(=O)c1c[c]ccc1 + O=[C]O | 446.6
C-O: CC(=O)CNC(=O)c1cccc([C]=O)c1 + hydroxyl radical, [OH] | 459.3
C-H: [CH2]C(=O)CNC(=O)c1cccc(C(=O)O)c1 + hydrogen atom, [H] | 403.0
N-H: CC(=O)C[N]C(=O)c1cccc(C(=O)O)c1 + hydrogen atom, [H] | 454.5
C-H: CC(=O)CNC(=O)c1[c]ccc(C(=O)O)c1 + hydrogen atom, [H] | 467.3
C-H: CC(=O)CNC(=O)c1c[c]cc(C(=O)O)c1 + hydrogen atom, [H] | 473.5
C-H: CC(=O)CNC(=O)c1cc[c]c(C(=O)O)c1 + hydrogen atom, [H] | 477.2
O-H: CC(=O)CNC(=O)c1cccc(C([O])=O)c1 + hydrogen atom, [H] | 459.3
C-H: CC(=O)CNC(=O)c1[c]c(C(=O)O)ccc1 + hydrogen atom, [H] | 469.7

CC(=O)CNC(=O)c1cccc(C(C)C)c1

C-C: methyl radical, [CH3] + CC(C)c1cccc(C(=O)NC[C]=O)c1 | 365.2
C-C: acetyl radical, C[C]=O + [CH2]NC(=O)c1cccc(C(C)C)c1 | 327.7
C-N: [CH2]C(C)=O + CC(C)c1cccc(C([NH])=O)c1 | 378.2
C-N: CC(=O)C[NH] + CC(C)c1cccc([C]=O)c1 | 408.0
C-C: CC(=O)CN[C]=O + CC(C)c1c[c]ccc1 | 427.5
C-C: CC(=O)CNC(=O)c1c[c]ccc1 + isopropyl radical, C[CH]C | 423.2
C-C: C[CH]c1cccc(C(=O)NCC(C)=O)c1 + methyl radical, [CH3] | 321.2
C-H: [CH2]C(=O)CNC(=O)c1cccc(C(C)C)c1 + hydrogen atom, [H] | 403.2
C-H: CC(=O)[CH]NC(=O)c1cccc(C(C)C)c1 + hydrogen atom, [H] | 339.1
N-H: CC(=O)C[N]C(=O)c1cccc(C(C)C)c1 + hydrogen atom, [H] | 452.8
C-H: CC(=O)CNC(=O)c1[c]ccc(C(C)C)c1 + hydrogen atom, [H] | 466.2
C-H: CC(=O)CNC(=O)c1c[c]cc(C(C)C)c1 + hydrogen atom, [H] | 471.4
C-H: CC(=O)CNC(=O)c1cc[c]c(C(C)C)c1 + hydrogen atom, [H] | 469.6
C-H: C[C](C)c1cccc(C(=O)NCC(C)=O)c1 + hydrogen atom, [H] | 363.6
C-H: [CH2]C(C)c1cccc(C(=O)NCC(C)=O)c1 + hydrogen atom, [H] | 425.5
C-H: CC(=O)CNC(=O)c1[c]c(C(C)C)ccc1 + hydrogen atom, [H] | 462.1